# Calculated effects of one substituent (isolated molecules, 298.15 K, ±2 kJ/mol)

## Addition of bromine to the C=C bond with BrBr

{"substituent": "difluoromethyl", "molecule": "FC(F)C1C=COC=C1", "product": "FC(F)C1C=COC(Br)C1Br", "reaction_enthalpy_kj_per_mol": -102.6}
{"substituent": "methylthio", "molecule": "CSC1C=COC=C1", "product": "CSC1C=COC(Br)C1Br", "reaction_enthalpy_kj_per_mol": -91.4}
{"substituent": "H", "molecule": "C1=COC=CC1", "product": "BrC1CC=COC1Br", "reaction_enthalpy_kj_per_mol": -113.4}
{"substituent": "trimethylsilyl", "molecule": "C[Si](C)(C)C1C=COC=C1", "product": "C[Si](C)(C)C1C=COC(Br)C1Br", "reaction_enthalpy_kj_per_mol": -112.2}
{"substituent": "trifluoromethoxy", "molecule": "FC(F)(F)OC1C=COC=C1", "product": "FC(F)(F)OC1C=COC(Br)C1Br", "reaction_enthalpy_kj_per_mol": -88.6}
{"substituent": "dihydroxyboryl", "molecule": "OB(O)C1C=COC=C1", "product": "OB(O)C1C=COC(Br)C1Br", "reaction_enthalpy_kj_per_mol": -117.4}
{"substituent": "4-(trifluoromethyl)phenyl", "molecule": "FC(F)(F)c1ccc(C2C=COC=C2)cc1", "product": "FC(F)(F)c1ccc(C2C=COC(Br)C2Br)cc1", "reaction_enthalpy_kj_per_mol": -105.8}
{"substituent": "2-thienyl", "molecule": "C1=CC(c2cccs2)C=CO1", "product": "BrC1OC=CC(c2cccs2)C1Br", "reaction_enthalpy_kj_per_mol": -106.8}
{"substituent": "methoxymethyl", "molecule": "COCC1C=COC=C1", "product": "COCC1C=COC(Br)C1Br", "reaction_enthalpy_kj_per_mol": -105.0}
{"substituent": "methylsulfinyl", "molecule": "CS(=O)C1C=COC=C1", "product": "CS(=O)C1C=COC(Br)C1Br", "reaction_enthalpy_kj_per_mol": -92.4}
{"substituent": "4-methylphenyl", "molecule": "Cc1ccc(C2C=COC=C2)cc1", "product": "Cc1ccc(C2C=COC(Br)C2Br)cc1", "reaction_enthalpy_kj_per_mol": -108.1}
{"substituent": "propynyl", "molecule": "CC#CC1C=COC=C1", "product": "CC#CC1C=COC(Br)C1Br", "reaction_enthalpy_kj_per_mol": -109.5}
{"substituent": "4-aminophenyl", "molecule": "Nc1ccc(C2C=COC=C2)cc1", "product": "Nc1ccc(C2C=COC(Br)C2Br)cc1", "reaction_enthalpy_kj_per_mol": -108.6}
{"substituent": "methylsulfonyl", "molecule": "CS(=O)(=O)C1C=COC=C1", "product": "CS(=O)(=O)C1C=COC(Br)C1Br", "reaction_enthalpy_kj_per_mol": -86.3}
{"substituent": "ethynyl", "molecule": "C#CC1C=COC=C1", "product": "C#CC1C=COC(Br)C1Br", "reaction_enthalpy_kj_per_mol": -106.3}
{"substituent": "bromo", "molecule": "BrC1C=COC=C1", "product": "BrC1C=COC(Br)C1Br", "reaction_enthalpy_kj_per_mol": -86.4}
{"substituent": "methoxycarbonyl", "molecule": "COC(=O)C1C=COC=C1", "product": "COC(=O)C1C=COC(Br)C1Br", "reaction_enthalpy_kj_per_mol": -111.1}
{"substituent": "hydroxy", "molecule": "OC1C=COC=C1", "product": "OC1C=COC(Br)C1Br", "reaction_enthalpy_kj_per_mol": -100.7}
{"substituent": "fluoromethyl", "molecule": "FCC1C=COC=C1", "product": "FCC1C=COC(Br)C1Br", "reaction_enthalpy_kj_per_mol": -107.3}
{"substituent": "propargyl", "molecule": "C#CCC1C=COC=C1", "product": "C#CCC1C=COC(Br)C1Br", "reaction_enthalpy_kj_per_mol": -107.8}
{"substituent": "oxiranyl", "molecule": "C1=CC(C2CO2)C=CO1", "product": "BrC1OC=CC(C2CO2)C1Br", "reaction_enthalpy_kj_per_mol": -107.6}
{"substituent": "phenoxy", "molecule": "C1=CC(Oc2ccccc2)C=CO1", "product": "BrC1OC=CC(Oc2ccccc2)C1Br", "reaction_enthalpy_kj_per_mol": -98.0}
{"substituent": "2-furyl", "molecule": "C1=CC(c2ccco2)C=CO1", "product": "BrC1OC=CC(c2ccco2)C1Br", "reaction_enthalpy_kj_per_mol": -110.9}
{"substituent": "4-cyanophenyl", "molecule": "N#Cc1ccc(C2C=COC=C2)cc1", "product": "N#Cc1ccc(C2C=COC(Br)C2Br)cc1", "reaction_enthalpy_kj_per_mol": -105.0}
{"substituent": "ethyl", "molecule": "CCC1C=COC=C1", "product": "CCC1C=COC(Br)C1Br", "reaction_enthalpy_kj_per_mol": -112.2}
{"substituent": "cyclopropyl", "molecule": "C1=CC(C2CC2)C=CO1", "product": "BrC1OC=CC(C2CC2)C1Br", "reaction_enthalpy_kj_per_mol": -111.4}
{"substituent": "hydroxymethyl", "molecule": "OCC1C=COC=C1", "product": "OCC1C=COC(Br)C1Br", "reaction_enthalpy_kj_per_mol": -110.1}
{"substituent": "carboxymethyl", "molecule": "O=C(O)CC1C=COC=C1", "product": "O=C(O)CC1C=COC(Br)C1Br", "reaction_enthalpy_kj_per_mol": -111.5}
{"substituent": "4-methoxyphenyl", "molecule": "COc1ccc(C2C=COC=C2)cc1", "product": "COc1ccc(C2C=COC(Br)C2Br)cc1", "reaction_enthalpy_kj_per_mol": -108.5}
{"substituent": "aminomethyl", "molecule": "NCC1C=COC=C1", "product": "NCC1C=COC(Br)C1Br", "reaction_enthalpy_kj_per_mol": -108.3}
{"substituent": "trifluoromethyl", "molecule": "FC(F)(F)C1C=COC=C1", "product": "FC(F)(F)C1C=COC(Br)C1Br", "reaction_enthalpy_kj_per_mol": -91.0}
{"substituent": "amino", "molecule": "NC1C=COC=C1", "product": "NC1C=COC(Br)C1Br", "reaction_enthalpy_kj_per_mol": -106.9}
{"substituent": "fluoro", "molecule": "FC1C=COC=C1", "product": "FC1C=COC(Br)C1Br", "reaction_enthalpy_kj_per_mol": -86.4}
{"substituent": "2-oxopropyl", "molecule": "CC(=O)CC1C=COC=C1", "product": "CC(=O)CC1C=COC(Br)C1Br", "reaction_enthalpy_kj_per_mol": -113.9}
{"substituent": "methyl", "molecule": "CC1C=COC=C1", "product": "CC1C=COC(Br)C1Br", "reaction_enthalpy_kj_per_mol": -110.6}
{"substituent": "cyclobutyl", "molecule": "C1=CC(C2CCC2)C=CO1", "product": "BrC1OC=CC(C2CCC2)C1Br", "reaction_enthalpy_kj_per_mol": -112.5}
{"substituent": "carbamoyl", "molecule": "NC(=O)C1C=COC=C1", "product": "NC(=O)C1C=COC(Br)C1Br", "reaction_enthalpy_kj_per_mol": -104.9}
{"substituent": "4-nitrophenyl", "molecule": "O=[N+]([O-])c1ccc(C2C=COC=C2)cc1", "product": "O=[N+]([O-])c1ccc(C2C=COC(Br)C2Br)cc1", "reaction_enthalpy_kj_per_mol": -105.0}
{"substituent": "silyl", "molecule": "[SiH3]C1C=COC=C1", "product": "[SiH3]C1C=COC(Br)C1Br", "reaction_enthalpy_kj_per_mol": -112.0}
{"substituent": "chloro", "molecule": "ClC1C=COC=C1", "product": "ClC1C=COC(Br)C1Br", "reaction_enthalpy_kj_per_mol": -89.3}

## Deprotonation enthalpy

{"substituent": "acetyl", "molecule": "C#CCC(O)CC(C)=O", "product": "C#CCC(O)[CH-]C(C)=O", "deprotonation_enthalpy_kj_per_mol": 1482.0}
{"substituent": "peroxycarboxy", "molecule": "C#CCC(O)CC(=O)OO", "product": "C#CCC(O)[CH-]C(=O)OO", "deprotonation_enthalpy_kj_per_mol": 1460.6}
{"substituent": "cyano", "molecule": "C#CCC(O)CC#N", "product": "C#CCC(O)[CH-]C#N", "deprotonation_enthalpy_kj_per_mol": 1514.3}
{"substituent": "nitro", "molecule": "C#CCC(O)C[N+](=O)[O-]", "product": "C#CCC(O)[CH-][N+](=O)[O-]", "deprotonation_enthalpy_kj_per_mol": 1439.6}
{"substituent": "carboxy", "molecule": "C#CCC(O)CC(=O)O", "product": "C#CCC(O)[CH-]C(=O)O", "deprotonation_enthalpy_kj_per_mol": 1498.1}
{"substituent": "carbamoyl", "molecule": "C#CCC(O)CC(N)=O", "product": "C#CCC(O)[CH-]C(N)=O", "deprotonation_enthalpy_kj_per_mol": 1523.6}
{"substituent": "methoxycarbonyl", "molecule": "C#CCC(O)CC(=O)OC", "product": "C#CCC(O)[CH-]C(=O)OC", "deprotonation_enthalpy_kj_per_mol": 1512.2}
{"substituent": "formyl", "molecule": "C#CCC(O)CC=O", "product": "C#CCC(O)[CH-]C=O", "deprotonation_enthalpy_kj_per_mol": 1470.5}
{"substituent": "methylsulfonyl", "molecule": "C#CCC(O)CS(C)(=O)=O", "product": "C#CCC(O)[CH-]S(C)(=O)=O", "deprotonation_enthalpy_kj_per_mol": 1501.8}

{"substituent": "cyano", "molecule": "N#CCCc1cccc(O)c1", "product": "N#C[CH-]Cc1cccc(O)c1", "deprotonation_enthalpy_kj_per_mol": 1538.4}
{"substituent": "nitro", "molecule": "O=[N+]([O-])CCc1cccc(O)c1", "product": "O=[N+]([O-])[CH-]Cc1cccc(O)c1", "deprotonation_enthalpy_kj_per_mol": 1460.5}
{"substituent": "carbamoyl", "molecule": "NC(=O)CCc1cccc(O)c1", "product": "NC(=O)[CH-]Cc1cccc(O)c1", "deprotonation_enthalpy_kj_per_mol": 1536.7}
{"substituent": "acetyl", "molecule": "CC(=O)CCc1cccc(O)c1", "product": "CC(=O)[CH-]Cc1cccc(O)c1", "deprotonation_enthalpy_kj_per_mol": 1499.0}
{"substituent": "formyl", "molecule": "O=CCCc1cccc(O)c1", "product": "O=C[CH-]Cc1cccc(O)c1", "deprotonation_enthalpy_kj_per_mol": 1487.1}
{"substituent": "methylsulfonyl", "molecule": "CS(=O)(=O)CCc1cccc(O)c1", "product": "CS(=O)(=O)[CH-]Cc1cccc(O)c1", "deprotonation_enthalpy_kj_per_mol": 1518.7}
{"substituent": "methoxycarbonyl", "molecule": "COC(=O)CCc1cccc(O)c1", "product": "COC(=O)[CH-]Cc1cccc(O)c1", "deprotonation_enthalpy_kj_per_mol": 1524.7}
{"substituent": "carboxy", "molecule": "O=C(O)CCc1cccc(O)c1", "product": "O=C(O)[CH-]Cc1cccc(O)c1", "deprotonation_enthalpy_kj_per_mol": 1511.8}